Reaction thermochemistry, computed (gas phase, 298.15 K, ±0.03 eV)

| reaction | reaction enthalpy (eV) | ΔG (eV) |
| --- | --- | --- |
| CC(C)c1c[nH]c(C(N)=O)n1 -> CC(C)c1c[nH]c(C#N)n1 + water, O | 1.181 | 0.682 |
| hydrogen cyanide, C#N + Cc1nc(C(C)C)c[nH]1 -> CC(C)c1c[nH]c(C#N)n1 + methane, C | -0.169 | -0.120 |
| CC(CCl)c1c[nH]c(C#N)n1 + hydrogen chloride, Cl -> CC(C)c1c[nH]c(C#N)n1 + chlorine, ClCl | 1.260 | 1.232 |
| CC(C)c1nc(C#N)[nH]c1[N+](=O)[O-] + water, O -> CC(C)c1c[nH]c(C#N)n1 + nitric acid, O[N+](=O)[O-] | 1.119 | 1.050 |
| CC(C)(Cl)c1c[nH]c(C#N)n1 + hydrogen chloride, Cl -> CC(C)c1c[nH]c(C#N)n1 + chlorine, ClCl | 1.402 | 1.353 |
| CC(C)c1nc(C#N)[nH]c1Cl + hydrogen chloride, Cl -> CC(C)c1c[nH]c(C#N)n1 + chlorine, ClCl | 1.115 | 1.094 |